Conformers (calculated, gas phase, atoms numbered as in the SMILES, hydrogens last, ±0.004 eV)

O=C1CC[C@@H](CO)C[C@@H]1[N+](=O)[O-]:

conformer,shape,relative energy (eV)
1,C4-C5-C6-O7 -60°; C5-C6-O7-H20 -176°; C8-C9-N10-O11 40°,0.000
2,C4-C5-C6-O7 -59°; C5-C6-O7-H20 -72°; C8-C9-N10-O11 38°,0.007
3,C4-C5-C6-O7 -178°; C5-C6-O7-H20 177°; C8-C9-N10-O11 44°,0.010
4,C4-C5-C6-O7 -62°; C5-C6-O7-H20 77°; C8-C9-N10-O11 40°,0.033
5,C4-C5-C6-O7 60°; C5-C6-O7-H20 -179°; C8-C9-N10-O11 71°,0.124

O=C1CC[C@@H](CO)C[C@@H]1c1ccccc1:

conformer,shape,relative energy (eV)
1,C4-C5-C6-O7 -59°; C5-C6-O7-H23 -179°; C8-C9-C10-C11 110°,0.000
2,C4-C5-C6-O7 -178°; C5-C6-O7-H23 178°; C8-C9-C10-C11 -68°,0.006
3,C4-C5-C6-O7 -63°; C5-C6-O7-H23 72°; C8-C9-C10-C11 111°,0.033
4,C4-C5-C6-O7 67°; C5-C6-O7-H23 -180°; C8-C9-C10-C11 103°,0.068
5,C4-C5-C6-O7 -55°; C5-C6-O7-H23 -180°; C8-C9-C10-C11 -71°,0.096

O=C1CC[C@@H](CO)C[C@H]1c1ccccc1:

conformer,shape,relative energy (eV)
1,C4-C5-C6-O7 -61°; C5-C6-O7-H23 -179°; C8-C9-C10-C11 69°,0.000
2,C4-C5-C6-O7 -175°; C5-C6-O7-H23 -179°; C8-C9-C10-C11 68°,0.006
3,C4-C5-C6-O7 -59°; C5-C6-O7-H23 -69°; C8-C9-C10-C11 -109°,0.016
4,C4-C5-C6-O7 -63°; C5-C6-O7-H23 73°; C8-C9-C10-C11 68°,0.021
5,C4-C5-C6-O7 64°; C5-C6-O7-H23 -74°; C8-C9-C10-C11 67°,0.035

O=C1CCC(Cc2ccccc2)CC1:

conformer,shape,relative energy (eV)
1,C4-C5-C6-C7 64°; C5-C6-C7-C8 74°,0.000
2,C4-C5-C6-C7 -62°; C5-C6-C7-C8 90°,0.034
3,C4-C5-C6-C7 61°; C5-C6-C7-C8 72°,0.052

O=C1CC[C@@H](Cc2ccccc2)C[C@@H]1Br:

conformer,shape,relative energy (eV)
1,C4-C5-C6-C7 -63°; C5-C6-C7-C8 106°,0.000
2,C4-C5-C6-C7 64°; C5-C6-C7-C8 91°,0.027
3,C4-C5-C6-C7 -176°; C5-C6-C7-C8 -106°,0.126
4,C4-C5-C6-C7 -61°; C5-C6-C7-C8 105°,0.129

O=C1CC[C@@H](Cc2ccccc2)C[C@H]1C(F)(F)F:

conformer,shape,relative energy (eV)
1,C4-C5-C6-C7 -62°; C5-C6-C7-C8 105°; C13-C14-C15-F16 -58°,0.000
2,C4-C5-C6-C7 -172°; C5-C6-C7-C8 74°; C13-C14-C15-F16 -177°,0.000
3,C4-C5-C6-C7 63°; C5-C6-C7-C8 90°; C13-C14-C15-F16 -177°,0.029
4,C4-C5-C6-C7 -173°; C5-C6-C7-C8 75°; C13-C14-C15-F16 -174°,0.132